Computed positions (Å), relaxed positions (Å), forces (meV/Å, ±9) and work on the way back, half of force times distance (meV), a distorted molecule. Atoms in the order of the SMILES, hydrogens last

C=C/N=C/C=C/c1ccco1

| atom | x (Å) | y (Å) | z (Å) | x0 (Å) | y0 (Å) | z0 (Å) | Fx (meV/Å) | Fy (meV/Å) | Fz (meV/Å) | work (meV) |
| --- | --- | --- | --- | --- | --- | --- | --- | --- | --- | --- |
| C1 | 2.164 | -4.042 | -2.079 | 2.168 | -4.096 | -2.045 | 447 | -7824 | -2338 | 172 |
| C2 | 1.965 | -2.837 | -1.737 | 2.142 | -2.812 | -1.680 | 6313 | 5935 | 1240 | 668 |
| N3 | 0.967 | -2.381 | -1.035 | 1.027 | -2.263 | -1.046 | -2666 | 6328 | 1862 | 283 |
| C4 | 1.029 | -0.797 | -0.688 | 1.100 | -1.018 | -0.739 | 4578 | -15036 | -5210 | 1957 |
| C5 | 0.029 | -0.286 | -0.238 | 0.011 | -0.334 | -0.084 | -13130 | -5963 | 3243 | 511 |
| C6 | 0.013 | 0.778 | 0.361 | 0.094 | 0.974 | 0.231 | 3442 | 14157 | 1599 | 1423 |
| C7 | -0.969 | 1.725 | 0.833 | -0.939 | 1.735 | 0.875 | 1080 | 1412 | 1438 | 53 |
| C8 | -1.016 | 3.109 | 1.262 | -1.000 | 3.046 | 1.252 | 479 | -789 | -2180 | 40 |
| C9 | -2.382 | 3.238 | 1.702 | -2.282 | 3.238 | 1.848 | -1296 | 1800 | 3554 | 195 |
| C10 | -2.942 | 1.951 | 1.815 | -2.902 | 2.033 | 1.790 | -1717 | 2798 | 337 | 76 |
| O11 | -2.079 | 1.134 | 1.227 | -2.104 | 1.106 | 1.203 | -2085 | -2815 | 350 | 61 |
| H12 | 1.227 | -4.700 | -1.928 | 1.318 | -4.734 | -1.853 | 1860 | 441 | -444 | 60 |
| H13 | 3.206 | -4.501 | -2.516 | 3.035 | -4.512 | -2.535 | -3056 | 1374 | 1117 | 243 |
| H14 | 3.090 | -2.245 | -1.779 | 2.994 | -2.158 | -1.869 | -3084 | -544 | -112 | 129 |
| H15 | 1.837 | -0.465 | -1.060 | 1.996 | -0.427 | -0.966 | 5860 | 2991 | -2105 | 424 |
| H16 | -0.914 | -0.906 | 0.052 | -0.875 | -0.910 | 0.143 | 1581 | 254 | -1247 | -26 |
| H17 | 0.979 | 1.361 | -0.068 | 0.994 | 1.527 | -0.008 | -1712 | -377 | 1859 | 12 |
| H18 | -0.220 | 3.918 | 0.988 | -0.221 | 3.775 | 1.116 | -1814 | -1741 | 792 | 176 |
| H19 | -2.896 | 4.167 | 2.348 | -2.687 | 4.144 | 2.261 | 1625 | -2494 | -2280 | 298 |
| H20 | -4.043 | 1.685 | 2.251 | -3.868 | 1.687 | 2.107 | 3299 | 94 | -1474 | 395 |

Sum of the work: 7150 meV. Energy above the relaxed shape: 7801 meV